Reaction thermochemistry (computed, isolated molecules, 298.15 K, ±0.5 kcal/mol):

reaction: type | ΔH (kcal/mol)
CC1CC(CO)CO1 → C=C1COC(C)C1 + water (O): loss of water | 8.7
NCC1CCCCC1F + chlorine (ClCl) → NCC1CCCC(Cl)C1F + hydrogen chloride (Cl): chlorination of a saturated carbon | -30.7
N=C(N)CCC(=O)O + hydrogen ([H][H]) → NC(N)CCC(=O)O: hydrogenation of the C=N bond | -11.2